# Conformers (computed, isolated molecules, atoms numbered as in the SMILES, hydrogens last, from a machine-learned potential, ±0.4 kJ/mol)

## O=C(CC1CC1)OCCl

| conformer | shape | energy above the lowest (kJ/mol) |
| --- | --- | --- |
| 1 | O1-C2-C3-C4 -9°; C2-C3-C4-C5 -156°; O1-C2-O7-C8 -1°; C2-O7-C8-Cl9 -176° | 0.00 |
| 2 | O1-C2-C3-C4 109°; C2-C3-C4-C5 -78°; O1-C2-O7-C8 -1°; C2-O7-C8-Cl9 -179° | 0.15 |
| 3 | O1-C2-C3-C4 71°; C2-C3-C4-C5 83°; O1-C2-O7-C8 -1°; C2-O7-C8-Cl9 179° | 0.70 |
| 4 | O1-C2-C3-C4 145°; C2-C3-C4-C5 157°; O1-C2-O7-C8 0°; C2-O7-C8-Cl9 -175° | 3.83 |
| 5 | O1-C2-C3-C4 80°; C2-C3-C4-C5 32°; O1-C2-O7-C8 -1°; C2-O7-C8-Cl9 -175° | 4.71 |

18
O=C(CC1CC1)OCCl conformer 1, 0.00 kJ/mol
O -1.1652 -1.3855 0.0989
C -0.9709 -0.2400 0.4070
C -0.0326 0.7225 -0.2696
C 0.8426 0.0531 -1.2870
C 2.1505 0.6933 -1.6495
C 2.1274 -0.5769 -0.8416
O -1.6167 0.3622 1.4348
C -2.5560 -0.4792 2.0825
Cl -3.3736 0.4939 3.2991
H 0.5647 1.2123 0.5011
H -0.6470 1.5058 -0.7201
H 0.3133 -0.4557 -2.0793
H 2.4771 0.6358 -2.6759
H 2.4189 1.6065 -1.1386
H 2.4351 -1.4922 -1.3217
H 2.3786 -0.5070 0.2068
H -2.0539 -1.3035 2.5774
H -3.2922 -0.8453 1.3756

18
O=C(CC1CC1)OCCl conformer 2, 0.15 kJ/mol
O -1.8718 -1.0993 0.4319
C -0.8221 -0.9707 -0.1419
C -0.4272 0.1752 -1.0290
C 0.6129 1.0396 -0.3567
C 0.1654 2.0122 0.6963
C 0.6262 2.5108 -0.6470
O 0.1881 -1.8660 -0.0281
C -0.1076 -2.9434 0.8445
Cl 1.3101 -3.9847 0.8830
H -1.3271 0.7533 -1.2279
H -0.0426 -0.2188 -1.9701
H 1.5709 0.5637 -0.2039
H 0.8098 2.1748 1.5459
H -0.8924 2.0527 0.9108
H 1.5826 3.0066 -0.7034
H -0.1242 2.8899 -1.3249
H -0.9501 -3.5159 0.4727
H -0.3011 -2.5799 1.8478

18
O=C(CC1CC1)OCCl conformer 3, 0.70 kJ/mol
O -1.2650 -1.5635 -1.0332
C -1.0083 -0.8176 -0.1242
C 0.2358 -0.8642 0.7176
C 1.4231 -0.4188 -0.1020
C 1.6884 1.0517 -0.2511
C 2.5937 0.2010 0.5994
O -1.8181 0.2071 0.2322
C -2.9748 0.3172 -0.5823
Cl -3.9229 1.6618 0.0396
H 0.3703 -1.8919 1.0538
H 0.1150 -0.2188 1.5856
H 1.6363 -1.0417 -0.9590
H 1.0163 1.7298 0.2545
H 2.0691 1.4065 -1.1959
H 3.5824 -0.0168 0.2271
H 2.5256 0.3152 1.6713
H -2.6970 0.5304 -1.6089
H -3.5697 -0.5872 -0.5246

18
O=C(CC1CC1)OCCl conformer 4, 3.83 kJ/mol
O 0.9053 -2.4364 0.6821
C 0.5876 -1.3284 0.3350
C -0.7107 -0.9667 -0.3389
C -1.2735 0.3767 0.0366
C -2.2195 1.0475 -0.9192
C -0.8348 1.5969 -0.7127
O 1.3984 -0.2571 0.4876
C 2.6429 -0.5741 1.0878
Cl 3.5032 0.9424 1.3275
H -1.4061 -1.7756 -0.1211
H -0.5187 -0.9896 -1.4154
H -1.4825 0.5092 1.0894
H -3.0521 1.5972 -0.5090
H -2.4262 0.5389 -1.8497
H -0.7289 2.5183 -0.1622
H -0.1118 1.4564 -1.5022
H 3.2326 -1.2069 0.4334
H 2.4946 -1.0488 2.0510

## O=C(CC1CC1)OCF

| conformer | shape | energy above the lowest (kJ/mol) |
| --- | --- | --- |
| 1 | O1-C2-C3-C4 10°; C2-C3-C4-C5 87°; O1-C2-O7-C8 4°; C2-O7-C8-F9 83° | 0.00 |
| 2 | O1-C2-C3-C4 -112°; C2-C3-C4-C5 76°; O1-C2-O7-C8 -2°; C2-O7-C8-F9 -85° | 1.05 |
| 3 | O1-C2-C3-C4 -84°; C2-C3-C4-C5 -83°; O1-C2-O7-C8 5°; C2-O7-C8-F9 83° | 1.58 |
| 4 | O1-C2-C3-C4 82°; C2-C3-C4-C5 33°; O1-C2-O7-C8 -4°; C2-O7-C8-F9 -82° | 4.39 |
| 5 | O1-C2-C3-C4 78°; C2-C3-C4-C5 -41°; O1-C2-O7-C8 2°; C2-O7-C8-F9 84° | 6.11 |

18
O=C(CC1CC1)OCF conformer 1, 0.00 kJ/mol
O 0.0954 -0.9205 1.5655
C 0.3501 -0.9561 0.3963
C -0.2879 -0.1292 -0.6848
C -1.1622 0.9598 -0.1381
C -0.5430 2.2785 0.2148
C -1.4363 2.1631 -0.9916
O 1.2877 -1.7954 -0.1426
C 1.8839 -2.6846 0.7559
F 1.0801 -3.7795 0.9094
H 0.5059 0.2817 -1.3109
H -0.8492 -0.8176 -1.3213
H -1.9644 0.6231 0.5021
H -0.9200 2.8011 1.0793
H 0.5177 2.3910 0.0423
H -2.4169 2.6091 -0.9397
H -0.9713 2.2021 -1.9659
H 2.0157 -2.2225 1.7293
H 2.8147 -3.0040 0.3000

18
O=C(CC1CC1)OCF conformer 2, 1.05 kJ/mol
O -1.0128 -0.6785 1.8550
C -0.5194 -0.8599 0.7782
C 0.8939 -0.5417 0.3836
C 0.9345 0.5825 -0.6241
C 0.7065 1.9857 -0.1398
C 2.0779 1.5522 -0.5837
O -1.2122 -1.3650 -0.2879
C -2.5419 -1.7119 -0.0320
F -2.5871 -2.9783 0.4796
H 1.3554 -1.4398 -0.0277
H 1.4235 -0.2571 1.2906
H 0.5387 0.3374 -1.5988
H 0.1574 2.6614 -0.7764
H 0.5426 2.1212 0.9196
H 2.8271 1.4062 0.1803
H 2.4518 1.9337 -1.5208
H -2.9850 -1.0372 0.6940
H -3.0508 -1.7111 -0.9897

18
O=C(CC1CC1)OCF conformer 3, 1.58 kJ/mol
O 0.2606 0.2864 2.3566
C 0.5423 0.4352 1.2011
C -0.2772 1.1798 0.1871
C -1.3376 0.2609 -0.3737
C -0.9721 -0.6797 -1.4844
C -1.8582 0.5052 -1.7591
O 1.6600 -0.1059 0.6265
C 2.4161 -0.9395 1.4566
F 1.8760 -2.1949 1.4463
H -0.7343 2.0321 0.6867
H 0.3677 1.5336 -0.6158
H -2.0477 -0.1016 0.3563
H 0.0450 -0.6411 -1.8449
H -1.4186 -1.6615 -1.4860
H -2.9057 0.3246 -1.9425
H -1.4351 1.3316 -2.3112
H 3.4083 -0.9889 1.0209
H 2.4106 -0.5761 2.4794

18
O=C(CC1CC1)OCF conformer 4, 4.39 kJ/mol
O 1.8681 -0.5002 -0.0953
C 0.9108 -0.3521 0.6114
C 0.3413 0.9629 1.0567
C -0.5579 1.5861 0.0044
C -1.3928 0.7482 -0.9203
C -0.2195 1.5271 -1.4556
O 0.1775 -1.3994 1.0998
C 0.5646 -2.6628 0.6415
F 0.0018 -2.8864 -0.5846
H -0.2204 0.8100 1.9765
H 1.1829 1.6250 1.2560
H -1.0118 2.5066 0.3441
H -1.2937 -0.3261 -0.8630
H -2.3864 1.0975 -1.1550
H -0.4221 2.4034 -2.0511
H 0.6575 0.9669 -1.7435
H 1.6430 -2.7241 0.5355
H 0.1570 -3.3824 1.3424